Computed bonds broken and formed (gas phase, 298.15 K, bond dissociation enthalpies in kcal/mol, ±0.6 kcal/mol):

CC(C)COC(=O)C(O)Cc1ccccc1 + N (ammonia) -> NC(O)Cc1ccccc1 + CC(C)COC=O
Broken: C-C in CC(C)COC(=O)C(O)Cc1ccccc1 91.1, N-H in N (ammonia) 107.2
Formed: C-N in NC(O)Cc1ccccc1 89.3, C-H in CC(C)COC=O 98.8
ΔH = 198.3 - 188.1 = 10.2 kcal/mol